Calculated forces (±9 meV/Å), one bond to hydrogen stretched or pressed. Atoms in the order of the SMILES, hydrogens last

molecule	bond	relaxed length (Å)	length (Å)	force on H, away from its neighbour (meV/Å)	energy above the relaxed shape (meV)
C=C(CO/C=C\CC(=O)O)CC(C)=O	C11–H24	1.093	1.006	3640	146